Calculated geometry (isolated molecules, Å, at the energy minimum)

27
C9H16O2
C -0.3797 0.6735 -0.6370
H 1.7454 1.1764 -0.5962
H -0.9536 -2.5392 1.7639
H 1.3870 -1.2621 0.2438
H -0.7980 1.8030 -3.4205
C 1.2594 -1.0133 1.2980
H 0.4200 0.4950 3.4188
H 1.9929 -0.2491 1.5621
C 0.9074 1.0400 -1.2673
H -0.0868 -1.1783 3.6671
C -0.4746 0.7814 0.8649
H -1.0941 -1.8622 0.1392
H -2.1803 -1.3164 1.4121
C 0.0349 1.1331 -3.6562
H -1.4962 1.0786 1.1037
C -0.1617 -0.5422 1.6012
H -0.9381 -0.3773 -3.0411
O -0.4199 -0.1913 -3.8344
H 1.4847 -1.9082 1.8788
H 0.2087 1.5525 1.2267
H 2.0799 1.5466 -2.9000
H -1.2942 0.0701 3.3488
C 1.0858 1.2558 -2.5803
C -1.1570 -1.6277 1.2005
C -0.2887 -0.2700 3.0983
H 0.4582 1.4444 -4.6078
O -1.3415 0.2868 -1.2873

Structure: CC(C)(C)CC(=O)/C=C\CO

41
C12H20N6O2S
C 0.2881 1.9390 -0.0513
H -3.4268 -1.5958 -0.9489
N -2.5230 0.9245 -0.0869
C -3.0721 -1.9411 0.0234
H 2.8541 1.0375 0.0162
H -3.2637 0.4775 -0.6205
H -1.1834 1.5902 2.1265
O -3.1345 2.0619 0.5114
N -3.2757 -0.2845 1.8157
C 6.0983 -0.6765 -2.1813
C -0.6215 -1.1724 -0.6604
C -3.9790 -1.4270 1.1711
O 1.2053 3.7288 -0.9686
C 0.6098 -0.5842 0.0408
N 1.3466 2.6485 -0.0911
C -1.7195 -1.3323 0.3717
H 0.9388 -1.3161 0.7869
H -0.6936 -0.0458 2.5693
H 1.4238 0.2226 -1.7886
C 0.3225 0.7214 0.8293
N 6.2672 0.4137 -1.5074
C -2.1067 0.0104 0.9819
N 5.1437 0.7930 -0.8206
H 6.8675 -1.1189 -2.7924
S 4.5209 -1.3728 -2.0429
H -3.0437 -3.0281 -0.0139
C 1.7461 -0.4215 -0.9612
H 2.0595 4.1627 -0.9056
H -4.1592 -2.2065 1.9091
H -3.6710 1.6754 1.2270
N 2.9561 0.0912 -0.3370
H -0.3564 -2.1357 -1.1028
C -0.9283 0.6093 1.7260
H -4.9485 -1.1042 0.7956
H -0.9520 -0.5175 -1.4698
H 1.1748 0.8701 1.4953
H 1.9689 -1.4029 -1.3831
H -0.5911 2.1919 -0.6341
C 4.1535 -0.0406 -0.9871
H -1.3098 -1.9147 1.2060
H -2.9861 -0.5305 2.7519

Structure: O/N=C/[C@H]1C[C@]2(NO)NCC[C@H]2C[C@H]1CNc1nncs1

41
C12H20N6O2S
C -1.7738 0.7298 0.9944
C 2.2986 -0.4054 0.1689
C 0.8072 -0.1630 -0.0711
C -0.0399 -1.0796 0.8225
H -2.7508 2.2377 2.4226
C 0.4822 1.3370 0.1075
H 0.2542 -0.9498 1.8669
H 2.4579 -2.4975 0.3626
H -1.7351 0.3274 2.9849
C -1.5012 -0.7283 0.6416
C 2.7826 -2.0804 -1.5376
C -2.5987 -1.4628 1.4003
O 2.5663 3.6050 -1.8053
H 0.5869 -0.4252 -1.1148
N 2.7991 -3.4167 -3.3133
H 0.1393 -2.1219 0.5486
H 2.8993 0.3287 -0.3699
S 3.0821 -0.9261 -2.8027
H 3.1994 4.2298 -1.4452
N -1.3080 1.0049 2.3585
H -4.4714 -0.8019 0.4872
H 3.1492 -2.1644 -4.9468
H -1.1915 2.6876 0.2972
H -1.7360 -0.8117 -0.4266
H -2.8255 -2.4379 0.9742
H 0.9076 1.9642 -2.0025
N 2.7576 -1.7297 -0.2180
H 2.5239 -0.2723 1.2276
N 2.0604 2.9863 -0.6507
N 2.6475 -3.3094 -1.9545
C 3.0196 -2.2778 -3.8832
H -3.5372 1.1515 0.0399
H 0.8533 1.6677 1.0784
C -1.0254 1.6409 0.0439
H -1.3961 1.4717 -0.9723
H -4.3685 -0.4425 2.2028
C -3.7937 -0.4876 1.2796
C 1.1717 2.1284 -0.9571
H -2.3207 -1.6235 2.4430
N -3.2342 0.8536 0.9562
O -1.8380 2.2630 2.7620

Structure: O/N=C/[C@H]1C[C@@]2(NO)NCC[C@@H]2C[C@@H]1CNc1nncs1

22
C9H11NO
H -1.2206 -0.4823 -1.6294
H -1.8211 -1.4391 0.5373
H -1.9335 0.0325 2.5327
H -0.3004 0.6131 2.2034
H -0.5766 -1.8351 1.7220
O -2.7941 0.9630 0.1142
H -0.3536 2.6090 1.2090
C -0.1759 -0.5649 -1.3597
H 0.5339 -0.0894 -3.3258
N -1.2581 2.4677 0.8028
C 2.5056 -0.7602 -0.6570
C 0.8132 -0.3384 -2.3115
C -1.2064 0.2184 1.7412
C -0.9003 -1.0857 0.9993
H -1.5812 3.1243 0.1149
H 2.9238 -0.2625 -2.7042
H 1.7910 -1.2456 1.3065
C 2.1560 -0.4352 -1.9635
C 0.1640 -0.8922 -0.0467
H 3.5471 -0.8446 -0.3794
C 1.5147 -0.9854 0.2919
C -1.8275 1.2326 0.8020

Structure: NC(=O)CCc1ccccc1

14
C4H8O2
C 0.1707 -0.2663 1.0166
H 2.0677 1.0907 -0.3977
H -2.5164 1.4773 0.3718
O -1.1329 -0.6356 0.5644
O -1.7942 1.4433 -0.2595
H -2.4529 -0.4103 -0.9016
H 0.2409 0.8181 1.1189
C 2.1060 0.0165 -0.5239
H -0.7917 0.0975 -1.3343
C 1.2395 -0.7765 0.1035
C -1.5520 0.0925 -0.5534
H 0.2629 -0.7150 2.0041
H 2.8749 -0.3822 -1.1694
H 1.2777 -1.8500 -0.0395

Structure: C=CCOCO